# Computed electron affinities of radicals (isolated molecules, 298.15 K, from a machine-learned potential, ±2 kJ/mol)

radical: anion, electron affinity (kJ/mol)
[NH]C(=O)c1cccc(OCN)c1: [NH-]C(=O)c1cccc(OCN)c1, 305.7